**Calculated proton affinities (gas phase, 298.15 K, from a machine-learned potential, ±1.9 kJ/mol)**

CC(CO)CCN

ion formed	atom	proton affinity (kJ/mol)
CC(CO)CC[NH3+]	N	967

CC(CO)CN(C)C

ion formed	atom	proton affinity (kJ/mol)
CC(CO)C[NH+](C)C	N	991